Calculated enthalpies of homolysis (gas phase, 298.15 K, some bonds left out, ±0.02 eV):

**C#CCC=CC(=O)OC**

bond	radicals formed	enthalpy of homolysis (eV)
C-C	[C]#C + [CH2]C=CC(=O)OC	4.696
C-C	C#C[CH2] + [CH]=CC(=O)OC	3.978
C-C	[CH]=CCC#C + CO[C]=O	4.649
C-O	C#CCC=C[C]=O + methoxy radical, C[O]	4.335
C-O	C#CCC=CC([O])=O + methyl radical, [CH3]	3.808
C-H	[C]#CCC=CC(=O)OC + hydrogen atom, [H]	5.792
C-H	C#C[CH]C=CC(=O)OC + hydrogen atom, [H]	3.375
C-H	C#CC[C]=CC(=O)OC + hydrogen atom, [H]	4.815
C-H	C#CCC=[C]C(=O)OC + hydrogen atom, [H]	4.927
C-H	C#CCC=CC(=O)O[CH2] + hydrogen atom, [H]	4.291

**CCC(Br)NC(C)=O**

bond	radicals formed	enthalpy of homolysis (eV)
C-C	ethyl radical, [CH2]C + CC(=O)N[CH]Br	3.771
C-Br	CC[CH]NC(C)=O + bromine atom, [Br]	2.872
C-N	CC[CH]Br + CC([NH])=O	4.165
C-N	CCC([NH])Br + acetyl radical, C[C]=O	4.145
C-C	CCC(Br)N[C]=O + methyl radical, [CH3]	3.885
C-H	[CH2]CC(Br)NC(C)=O + hydrogen atom, [H]	4.395
C-H	CC[C](Br)NC(C)=O + hydrogen atom, [H]	4.189
N-H	CCC(Br)[N]C(C)=O + hydrogen atom, [H]	4.634
C-H	[CH2]C(=O)NC(Br)CC + hydrogen atom, [H]	4.262